Reaction enthalpies from bond strengths, computed (gas phase, 298.15 K, bond dissociation enthalpies in kJ/mol, machine-learned potential, ±2 kJ/mol):

c1cc(NCC2CCCC2)ncn1 + hydrogen chloride (Cl) → Clc1ccncn1 + aminomethylcyclopentane (NCC1CCCC1): ΔH 66.4 kJ/mol
  broken: C-N in c1cc(NCC2CCCC2)ncn1 436.7, Cl-H in hydrogen chloride (Cl) 431.1
  formed: C-Cl in Clc1ccncn1 385.2, N-H in aminomethylcyclopentane (NCC1CCCC1) 416.2